Electron affinities of radicals (computed, gas phase, 298.15 K, from a machine-learned potential, ±2 kJ/mol)

radical: anion, electron affinity (kJ/mol)
- [O]CCC1CCCO1: [O-]CCC1CCCO1, 187.7
- [CH2]S(=O)(=O)C(O)(C#N)Cc1ccc(Cl)cc1: [CH2-]S(=O)(=O)C(O)(C#N)Cc1ccc(Cl)cc1, 306.8
- [C]#CC(C=C)N=C=O: [C-]#CC(C=C)N=C=O, 340.1
- [NH]C(=O)C1C=CNC=C1: [NH-]C(=O)C1C=CNC=C1, 276.0
- NC(=O)[C]1C=CNC=C1: NC(=O)[C-]1C=CNC=C1, 70.8
- NC(=O)C1C=C[N]C=C1: NC(=O)C1C=C[N-]C=C1, 179.6
- C=CCOC(=O)[CH]S(C)=O: C=CCOC(=O)[CH-]S(C)=O, 257.9
- [CH2]S(=O)CC(=O)OCC=C: C=CCOC(=O)CS([CH2-])=O, 207.9